Reaction thermochemistry (computed, gas phase, 298.15 K, ±0.7 kcal/mol):

{"reaction": "C=Cc1ccc(C(=O)O)nn1 + ClCl (chlorine) ⇌ C=Cc1cc(Cl)c(C(=O)O)nn1 + Cl (hydrogen chloride)", "type": "chlorination of the aromatic ring", "reaction_enthalpy_kcal_per_mol": -23.5}